Calculated conformers (isolated molecules, atoms numbered as in the SMILES, hydrogens last, ±0.4 kJ/mol):

**CC(C)[C@@H](C=O)/C=C\CCl**

conformer: shape, ΔE (kJ/mol)
1: C1-C2-C4-C5 57°; C2-C4-C5-O6 -128°; C2-C4-C7-C8 142°; C7-C8-C9-Cl10 -104°, 0.00
2: C1-C2-C4-C5 -70°; C2-C4-C5-O6 121°; C2-C4-C7-C8 100°; C7-C8-C9-Cl10 -118°, 0.61
3: C1-C2-C4-C5 -70°; C2-C4-C5-O6 117°; C2-C4-C7-C8 98°; C7-C8-C9-Cl10 117°, 2.15
4: C1-C2-C4-C5 57°; C2-C4-C5-O6 -118°; C2-C4-C7-C8 143°; C7-C8-C9-Cl10 124°, 4.21
5: C1-C2-C4-C5 -174°; C2-C4-C5-O6 16°; C2-C4-C7-C8 -64°; C7-C8-C9-Cl10 107°, 5.13

**CC(C)[C@@H](C=O)/C=C/F**

1: C1-C2-C4-C5 63°; C2-C4-C5-O6 19°; C2-C4-C7-C8 127°, 0.00
2: C1-C2-C4-C5 166°; C2-C4-C5-O6 120°; C2-C4-C7-C8 107°, 0.72
3: C1-C2-C4-C5 -173°; C2-C4-C5-O6 18°; C2-C4-C7-C8 -94°, 4.09
4: C1-C2-C4-C5 -68°; C2-C4-C5-O6 120°; C2-C4-C7-C8 -107°, 5.13
5: C1-C2-C4-C5 62°; C2-C4-C5-O6 106°; C2-C4-C7-C8 105°, 6.35

**CC(C)[C@@H](C=O)/C=C\F**

1: C1-C2-C4-C5 167°; C2-C4-C5-O6 119°; C2-C4-C7-C8 97°, 0.00
2: C1-C2-C4-C5 64°; C2-C4-C5-O6 17°; C2-C4-C7-C8 132°, 1.97
3: C1-C2-C4-C5 163°; C2-C4-C5-O6 -4°; C2-C4-C7-C8 118°, 2.67
4: C1-C2-C4-C5 -179°; C2-C4-C5-O6 -117°; C2-C4-C7-C8 121°, 4.42
5: C1-C2-C4-C5 -175°; C2-C4-C5-O6 -116°; C2-C4-C7-C8 -50°, 8.00

**CC(C)[C@@H](C=O)/C=C\[S@@](C)=O**

1: C1-C2-C4-C5 -64°; C2-C4-C5-O6 123°; C2-C4-C7-C8 105°; C7-C8-S9-C10 -122°, 0.00
2: C1-C2-C4-C5 -179°; C2-C4-C5-O6 -138°; C2-C4-C7-C8 140°; C7-C8-S9-C10 99°, 1.43
3: C1-C2-C4-C5 166°; C2-C4-C5-O6 122°; C2-C4-C7-C8 101°; C7-C8-S9-C10 130°, 1.95
4: C1-C2-C4-C5 63°; C2-C4-C5-O6 109°; C2-C4-C7-C8 85°; C7-C8-S9-C10 -122°, 3.65
5: C1-C2-C4-C5 -66°; C2-C4-C5-O6 133°; C2-C4-C7-C8 127°; C7-C8-S9-C10 110°, 4.54

**CC(C)[C@@H](C=O)/C=C\[S@](C)=O**

1: C1-C2-C4-C5 168°; C2-C4-C5-O6 122°; C2-C4-C7-C8 102°; C7-C8-S9-C10 124°, 0.00
2: C1-C2-C4-C5 63°; C2-C4-C5-O6 22°; C2-C4-C7-C8 149°; C7-C8-S9-C10 131°, 0.90
3: C1-C2-C4-C5 61°; C2-C4-C5-O6 -142°; C2-C4-C7-C8 131°; C7-C8-S9-C10 87°, 4.67
4: C1-C2-C4-C5 -56°; C2-C4-C5-O6 121°; C2-C4-C7-C8 82°; C7-C8-S9-C10 123°, 4.73
5: C1-C2-C4-C5 165°; C2-C4-C5-O6 1°; C2-C4-C7-C8 140°; C7-C8-S9-C10 157°, 6.37

**CC(C)[C@@H](C=O)/C=C/c1ccccc1**

1: C1-C2-C4-C5 64°; C2-C4-C5-O6 20°; C2-C4-C7-C8 130°; C7-C8-C9-C10 166°, 0.00
2: C1-C2-C4-C5 164°; C2-C4-C5-O6 -2°; C2-C4-C7-C8 117°; C7-C8-C9-C10 168°, 1.96
3: C1-C2-C4-C5 167°; C2-C4-C5-O6 -7°; C2-C4-C7-C8 -97°; C7-C8-C9-C10 171°, 4.69
4: C1-C2-C4-C5 55°; C2-C4-C5-O6 -130°; C2-C4-C7-C8 -26°; C7-C8-C9-C10 15°, 4.82
5: C1-C2-C4-C5 -67°; C2-C4-C5-O6 100°; C2-C4-C7-C8 94°; C7-C8-C9-C10 163°, 7.32